Calculated electron affinities of radicals (isolated molecules, 298.15 K, ±0.6 kcal/mol)

radical: anion; electron affinity (kcal/mol)
[NH]Cc1cccc2ccc([N+](=O)[O-])cc12: [NH-]Cc1cccc2ccc([N+](=O)[O-])cc12; 36.4
NC(=O)[CH]C(=O)c1cccc([N+](=O)[O-])c1: NC(=O)[CH-]C(=O)c1cccc([N+](=O)[O-])c1; 77.5
[C]#Cc1cc(-c2ccc(OC)cc2)on1: [C-]#Cc1cc(-c2ccc(OC)cc2)on1; 82.3
[NH]C(=O)CC(=O)c1cccc([N+](=O)[O-])c1: [NH-]C(=O)CC(=O)c1cccc([N+](=O)[O-])c1; 82.8